Conformers (computed, isolated molecules, atoms numbered as in the SMILES, hydrogens last, ±0.1 kcal/mol):

C[C@@H]1C[C@@H](C(=O)N[C@H]2CNCc3ccccc32)[C@@H]2CCCO[C@@H]21:

| conformer | shape | relative energy (kcal/mol) |
| --- | --- | --- |
| 1 | C3-C4-C5-O6 54°; C4-C5-N7-C8 -177°; C5-N7-C8-C9 84°; C4 on C18 axial; C2 on C23 equatorial | 0.00 |
| 2 | C3-C4-C5-O6 76°; C4-C5-N7-C8 177°; C5-N7-C8-C9 91°; C4 on C18 axial; C2 on C23 equatorial | 0.04 |
| 3 | C3-C4-C5-O6 79°; C4-C5-N7-C8 176°; C5-N7-C8-C9 96°; C4 on C18 axial; C2 on C23 equatorial | 0.11 |
| 4 | C3-C4-C5-O6 90°; C4-C5-N7-C8 162°; C5-N7-C8-C9 158° | 1.15 |
| 5 | C3-C4-C5-O6 -23°; C4-C5-N7-C8 180°; C5-N7-C8-C9 81°; C4 on C18 axial; C2 on C23 equatorial | 1.99 |

C[C@@H]1C[C@@H](C(=O)N[C@H]2CNCc3ccccc32)[C@@H]2CCCO[C@H]21:

| conformer | shape | relative energy (kcal/mol) |
| --- | --- | --- |
| 1 | C3-C4-C5-O6 38°; C4-C5-N7-C8 -179°; C5-N7-C8-C9 76°; C4 on C18 equatorial; C2 on C23 equatorial | 0.00 |
| 2 | C3-C4-C5-O6 42°; C4-C5-N7-C8 180°; C5-N7-C8-C9 79°; C4 on C18 equatorial; C2 on C23 equatorial | 0.00 |
| 3 | C3-C4-C5-O6 115°; C4-C5-N7-C8 171°; C5-N7-C8-C9 84°; C4 on C18 equatorial; C2 on C23 equatorial | 1.02 |
| 4 | C3-C4-C5-O6 132°; C4-C5-N7-C8 175°; C5-N7-C8-C9 84°; C4 on C18 equatorial; C2 on C23 equatorial | 1.25 |
| 5 | C3-C4-C5-O6 -138°; C4-C5-N7-C8 170°; C5-N7-C8-C9 84°; C4 on C18 equatorial; C2 on C23 equatorial | 1.69 |

C[C@@H]1C[C@@H](C(=O)N[C@H]2CNCc3ccccc32)[C@H]2CCCO[C@H]21:

| conformer | shape | relative energy (kcal/mol) |
| --- | --- | --- |
| 1 | C3-C4-C5-O6 -150°; C4-C5-N7-C8 174°; C5-N7-C8-C9 78°; C4 on C18 axial; C2 on C23 equatorial | 0.00 |
| 2 | C3-C4-C5-O6 21°; C4-C5-N7-C8 -173°; C5-N7-C8-C9 76°; C4 on C18 equatorial; C2 on C23 axial | 1.87 |
| 3 | C3-C4-C5-O6 28°; C4-C5-N7-C8 -167°; C5-N7-C8-C9 -65°; C4 on C18 equatorial; C2 on C23 axial; hydrogen bond N10-H···O6 2.06 Å | 2.16 |
| 4 | C3-C4-C5-O6 159°; C4-C5-N7-C8 178°; C5-N7-C8-C9 79°; C4 on C18 equatorial; C2 on C23 axial | 2.35 |
| 5 | C3-C4-C5-O6 21°; C4-C5-N7-C8 -179°; C5-N7-C8-C9 75° | 3.63 |

FC(F)(F)/C=C/P:

| conformer | shape | relative energy (kcal/mol) |
| --- | --- | --- |
| 1 | F1-C2-C5-C6 120°; C5-C6-P7-H10 -121° | 0.00 |
| 2 | F1-C2-C5-C6 122°; C5-C6-P7-H10 45° | 2.66 |

11
FC(F)(F)/C=C/P conformer 1, 0.00 kcal/mol
F 0.6328 -0.2700 2.6128
C -0.2993 -0.4268 1.6623
F -0.4602 -1.7382 1.4754
F -1.4465 0.0481 2.1676
C 0.0764 0.2981 0.4136
C 0.2382 -0.3178 -0.7560
P 0.8318 0.4696 -2.2796
H 0.2046 1.3647 0.5404
H 0.1009 -1.3918 -0.7997
H -0.3028 0.1804 -3.0679
H 0.4242 1.7838 -1.9689

11
FC(F)(F)/C=C/P conformer 2, 2.66 kcal/mol
F -0.0012 -0.2339 2.5985
C 0.7836 -0.1616 1.5152
F 1.4582 0.9860 1.5863
F 1.6746 -1.1574 1.6152
C -0.0225 -0.2911 0.2635
C -0.0361 0.6379 -0.6889
P -1.0011 0.5473 -2.2517
H -0.5927 -1.2082 0.1977
H 0.5631 1.5287 -0.5478
H -2.2140 0.1129 -1.6741
H -0.6119 -0.7607 -2.6139

O=C1NC(=O)[C@@H](Oc2ccccc2)N1:

| conformer | shape | relative energy (kcal/mol) |
| --- | --- | --- |
| 1 | C4-C6-O7-C8 -99°; C6-O7-C8-C9 34° | 0.00 |
| 2 | C4-C6-O7-C8 51°; C6-O7-C8-C9 88° | 0.56 |

C#Cc1cccc(/C=C/CC#N)c1:

| conformer | shape | relative energy (kcal/mol) |
| --- | --- | --- |
| 1 | C6-C7-C8-C9 -167°; C8-C9-C10-C11 -1° | 0.00 |
| 2 | C6-C7-C8-C9 13°; C8-C9-C10-C11 -1° | 0.16 |
| 3 | C6-C7-C8-C9 -14°; C8-C9-C10-C11 125° | 0.88 |
| 4 | C6-C7-C8-C9 -168°; C8-C9-C10-C11 123° | 0.89 |
| 5 | C6-C7-C8-C9 168°; C8-C9-C10-C11 123° | 0.89 |